# Proton affinities (computed, isolated molecules, 298.15 K, machine-learned potential, ±0.02 eV)

## CS(=O)(=O)CNC(=O)CBr

ion formed: atom, proton affinity (eV)
CS(=O)(=O)CNC(=[OH+])CBr: O, 8.929

## CS(=O)(=O)CNC(=O)CC(F)(F)F

CS(=O)(=O)CNC(=[OH+])CC(F)(F)F: O, 8.820